## Calculated bond dissociation enthalpies (isolated molecules, 298.15 K, some bonds left out, ±0.5 kcal/mol)

### C=CC(OC=N)S(C)=O

bond: radicals formed, bond dissociation enthalpy (kcal/mol)
- C-S: C=C[CH]OC=N + C[S]=O, 36.2
- C-S: C=CC(OC=N)[S]=O + [CH3], 55.2
- C-O: C=C[CH]S(C)=O + N=C[O], 65.3
- C-H: C=C[C](OC=N)S(C)=O + [H], 87.1
- N-H: C=CC(OC=[N])S(C)=O + [H], 100.0
- C-C: [CH]=C + CS(=O)[CH]OC=N, 100.5
- C-H: [CH2]S(=O)C(C=C)OC=N + [H], 101.1
- C-H: C=CC(O[C]=N)S(C)=O + [H], 102.0
- C-H: C=[C]C(OC=N)S(C)=O + [H], 109.4
- C-H: [CH]=CC(OC=N)S(C)=O + [H], 111.2

### C=CC(OC=N)[Si](C)(C)C

- C-O: C=C[CH][Si](C)(C)C + N=C[O], 63.4
- C-Si: C=C[CH]OC=N + C[Si](C)C, 71.7
- C-H: C=C[C](OC=N)[Si](C)(C)C + [H], 83.3
- C-O: C=CC([O])[Si](C)(C)C + [CH]=N, 86.0
- C-Si: C=CC(OC=N)[Si](C)C + [CH3], 92.8
- C-C: [CH]=C + C[Si](C)(C)[CH]OC=N, 94.4
- N-H: C=CC(OC=[N])[Si](C)(C)C + [H], 98.9
- C-H: C=CC(O[C]=N)[Si](C)(C)C + [H], 100.5
- C-H: [CH2][Si](C)(C)C(C=C)OC=N + [H], 101.0
- C-H: C=[C]C(OC=N)[Si](C)(C)C + [H], 108.2
- C-H: [CH]=CC(OC=N)[Si](C)(C)C + [H], 111.8

### C=CC(OC=N)c1ccc(Cl)cc1

- C-O: C=C[CH]c1ccc(Cl)cc1 + N=C[O], 59.7
- C-H: C=C[C](OC=N)c1ccc(Cl)cc1 + [H], 81.0
- C-C: [CH]=C + N=CO[CH]c1ccc(Cl)cc1, 86.8
- C-C: C=C[CH]OC=N + Clc1cc[c]cc1, 87.3
- C-Cl: C=CC(OC=N)c1cc[c]cc1 + [Cl], 97.2
- N-H: C=CC(OC=[N])c1ccc(Cl)cc1 + [H], 99.1
- C-O: C=CC([O])c1ccc(Cl)cc1 + [CH]=N, 99.3
- C-H: C=CC(O[C]=N)c1ccc(Cl)cc1 + [H], 100.9
- C-H: C=[C]C(OC=N)c1ccc(Cl)cc1 + [H], 109.5
- C-H: [CH]=CC(OC=N)c1ccc(Cl)cc1 + [H], 112.1
- C-H: C=CC(OC=N)c1[c]cc(Cl)cc1 + [H], 113.6
- C-H: C=CC(OC=N)c1c[c]c(Cl)cc1 + [H], 114.4